Computed conformers of C=C[C@H](N)N/C=C\C1CCC1 (gas phase, atoms numbered as in the SMILES, hydrogens last, machine-learned potential, ±0.004 eV)

conformer	shape	energy above the lowest (eV)
1	C1-C2-C3-N4 -9°; C2-C3-N4-H16 -62°; C2-C3-N5-C6 -171°; C3-N5-C6-C7 -142°; C6-C7-C8-C9 144°	0.000
2	C1-C2-C3-N4 6°; C2-C3-N4-H16 -180°; C2-C3-N5-C6 -74°; C3-N5-C6-C7 142°; C6-C7-C8-C9 -147°	0.047
3	C1-C2-C3-N4 -10°; C2-C3-N4-H16 -61°; C2-C3-N5-C6 -169°; C3-N5-C6-C7 -148°; C6-C7-C8-C9 169°	0.049
4	C1-C2-C3-N4 -127°; C2-C3-N4-H16 56°; C2-C3-N5-C6 -69°; C3-N5-C6-C7 152°; C6-C7-C8-C9 169°	0.066
5	C1-C2-C3-N4 -116°; C2-C3-N4-H16 -55°; C2-C3-N5-C6 -61°; C3-N5-C6-C7 -150°; C6-C7-C8-C9 -75°	0.072